Computed conformers (isolated molecules, atoms numbered as in the SMILES, hydrogens last, ±0.1 kcal/mol):

COC(=O)N1CCO[C@@H](S(C)(=O)=O)C1

conformer  shape                                                   ΔE (kcal/mol)
1          C1-O2-C3-O4 -9°; O2-C3-N5-C6 -169°; O8-C9-S10-C11 -54°  0.00
2          C1-O2-C3-O4 1°; O2-C3-N5-C6 -170°; O8-C9-S10-C11 -52°   1.14
3          C1-O2-C3-O4 -1°; O2-C3-N5-C6 170°; O8-C9-S10-C11 -51°   1.16
4          C1-O2-C3-O4 -1°; O2-C3-N5-C6 13°; O8-C9-S10-C11 -52°    1.75

CO[C@@]12CCO[C@@H](Cl)[C@@H]1C[C@H](C(=O)O)C2

conformer  shape                                                                                                                                            ΔE (kcal/mol)
1          C1-O2-C3-C4 -170°; C10-C11-C12-O13 -101°; C11-C12-O14-H28 -177°; O2 on C3 axial; C15 on C3 equatorial; Cl8 on C7 axial; C10 on C9 axial          0.00
2          C1-O2-C3-C4 -171°; C10-C11-C12-O13 117°; C11-C12-O14-H28 179°; O2 on C3 axial; C15 on C3 equatorial; Cl8 on C7 axial; C10 on C9 axial            0.85
3          C1-O2-C3-C4 64°; C10-C11-C12-O13 -20°; C11-C12-O14-H28 177°; O2 on C3 axial; C15 on C3 equatorial; Cl8 on C7 axial; C10 on C9 axial              0.88
4          C1-O2-C3-C4 -73°; C10-C11-C12-O13 -92°; C11-C12-O14-H28 -176°; O2 on C3 equatorial; C15 on C3 axial; Cl8 on C7 equatorial; C10 on C9 equatorial  0.98